Tautomeric equilibria (calculated, isolated molecules, 298.15 K, from a machine-learned potential, ±0.02 eV)

{"tautomer_a": "C=C(O)c1ccccc1S(C)(=O)=O", "tautomer_b": "CC(=O)c1ccccc1S(C)(=O)=O", "delta_h_a_to_b_ev": -0.440, "delta_g_a_to_b_ev": -0.479, "b_at_equilibrium": ">99"}
{"tautomer_a": "C=C(O)c1ccccc1[N+](=O)[O-]", "tautomer_b": "CC(=O)c1ccccc1[N+](=O)[O-]", "delta_h_a_to_b_ev": -0.481, "delta_g_a_to_b_ev": -0.509, "b_at_equilibrium": ">99"}
{"tautomer_a": "CC(C)C1=CC=CCC1=O", "tautomer_b": "CC(C)c1ccccc1O", "delta_h_a_to_b_ev": -0.695, "delta_g_a_to_b_ev": -0.675, "b_at_equilibrium": ">99"}
{"tautomer_a": "CC(C)C1=CC=CCC1=S", "tautomer_b": "CC(C)c1ccccc1S", "delta_h_a_to_b_ev": -1.044, "delta_g_a_to_b_ev": -1.036, "b_at_equilibrium": ">99"}
{"tautomer_a": "CCc1ccccc1C(=N)O", "tautomer_b": "CCc1ccccc1C(N)=O", "delta_h_a_to_b_ev": -0.523, "delta_g_a_to_b_ev": -0.533, "b_at_equilibrium": ">99"}
{"tautomer_a": "CCC1=CC=CCC1=S", "tautomer_b": "CCc1ccccc1S", "delta_h_a_to_b_ev": -1.082, "delta_g_a_to_b_ev": -1.083, "b_at_equilibrium": ">99"}